Calculated positions (Å), relaxed molecules. Atoms in no particular order

atom x y z
H1 1.600 1.009 -2.759
H2 -1.061 0.647 -0.481
C3 -1.561 1.175 2.155
Cl4 -0.384 -0.361 -3.026
H5 0.472 0.552 0.375
H6 -2.132 -0.706 1.345
H7 -0.566 2.698 2.856
H8 0.760 -2.211 -2.185
O9 2.729 -1.194 -0.803
C10 0.587 -1.219 -1.777
H11 3.156 0.969 -1.976
H12 0.421 -1.937 0.194
H13 -1.119 -1.849 -0.661
H14 -2.184 1.764 1.474
C15 -0.185 -1.317 -0.469
C16 -1.207 -0.146 1.510
N17 2.252 0.567 -2.140
H18 -0.597 -0.726 2.206
C19 -0.465 0.024 0.191
O20 -0.349 1.864 2.439
H21 -2.128 1.003 3.073
C22 1.963 -0.603 -1.540

SMILES: NC(=O)[C@H](Cl)CCCCO

---

atom x y z
C1 0.605 0.925 0.694
F2 0.599 0.317 1.878
F3 1.832 0.805 0.174
H4 0.844 -1.335 -0.771
F5 0.367 2.217 0.892
H6 -0.353 0.859 -1.203
F7 -1.657 0.532 0.286
C8 -0.179 -1.157 -0.453
Cl9 -1.260 -1.788 -1.708
H10 -0.381 -1.696 0.468
C11 -0.417 0.320 -0.258

SMILES: F[C@H](CCl)C(F)(F)F

---

atom x y z
C1 2.412 -2.375 4.093
H2 0.915 0.965 -2.308
C3 1.260 -1.055 0.998
H4 -0.039 -0.352 -3.023
C5 1.167 -0.101 -0.127
H6 -0.428 2.763 -0.401
C7 -2.699 0.035 -1.685
H8 -2.843 -0.604 -2.555
O9 0.268 -0.533 -1.028
H10 2.542 -3.006 4.937
C11 -1.277 2.081 -0.408
H12 -3.654 0.503 -1.453
P13 -1.478 1.348 -2.076
C14 0.050 0.319 -2.170
H15 0.641 -1.940 0.969
C16 2.258 -1.662 3.130
H17 2.694 0.103 1.976
C18 2.101 -0.802 2.010
O19 1.802 0.920 -0.226
H20 -2.384 -0.575 -0.838
H21 -2.177 2.646 -0.170
H22 -1.130 1.321 0.360

SMILES: C#C/C=C/C(=O)OCP(C)C

---

atom x y z
H1 1.892 -2.161 -0.849
H2 -1.637 1.183 -0.453
H3 0.679 1.115 0.487
C4 -0.036 0.305 0.650
H5 2.410 -0.526 -0.239
C6 0.219 -0.813 -0.305
H7 -0.469 -1.646 -0.227
H8 -1.461 1.629 2.780
C9 0.720 -0.463 -1.679
C10 -1.450 0.834 0.562
C11 1.634 -1.127 -0.689
H12 0.358 -1.046 -2.510
F13 0.169 -0.152 1.955
H14 -2.157 0.034 0.781
S15 -1.761 2.254 1.637
H16 0.891 0.581 -1.896

SMILES: F[C@H](CS)C1CC1

---

atom x y z
H1 -1.822 1.627 -0.146
O2 -2.997 -0.118 -1.128
O3 1.326 -1.582 1.565
H4 0.218 0.610 0.299
H5 2.817 2.424 -2.698
C6 -2.511 -0.130 -0.031
H7 -2.656 -1.073 1.882
C8 -2.399 -1.346 0.858
H9 -3.104 -2.088 0.495
C10 1.281 2.209 -1.236
H11 2.930 -0.874 0.546
C12 -0.981 -1.871 0.783
C13 -0.590 -2.686 -0.194
H14 -0.242 -0.344 2.100
H15 2.814 3.654 -1.442
C16 1.254 0.360 0.174
H17 -1.286 -3.011 -0.955
C18 2.175 3.053 -2.088
C19 -0.046 -1.395 1.867
C20 1.885 -0.672 0.726
O21 0.101 2.396 -1.064
H22 1.571 3.704 -2.709
O23 1.977 1.208 -0.658
H24 0.434 -3.024 -0.258
H25 -0.223 -1.973 2.774
O26 -1.925 0.944 0.535

SMILES: C=C(CO/C=C/OC(C)=O)CC(=O)O

---

atom x y z
O1 1.036 0.187 0.707
C2 -1.242 0.702 1.177
C3 -0.104 0.161 0.311
H4 1.387 -1.704 -1.195
C5 0.946 -0.961 -1.853
N6 -0.521 1.629 3.527
H7 0.767 -1.387 -2.836
S8 -0.661 -0.457 -1.221
C9 -0.820 1.218 2.487
H10 1.602 -0.100 -1.928
O11 -2.391 0.711 0.825

SMILES: CSC(=O)C(=O)C#N

---

atom x y z
O1 -1.500 -2.049 1.970
H2 1.540 -1.320 -2.993
H3 0.224 -0.480 -3.859
C4 1.151 1.288 0.266
H5 2.652 0.416 -0.950
H6 1.290 2.318 -0.046
C7 0.345 -0.211 1.889
H8 -3.337 0.100 1.397
C9 1.589 0.264 -0.736
H10 -0.098 -1.381 -2.353
S11 -1.225 -0.821 1.282
H12 -2.069 1.365 1.394
O13 0.528 1.586 -2.417
H14 1.056 -0.985 1.588
H15 -2.405 0.425 2.887
H16 0.271 -0.206 2.975
N17 0.609 1.125 1.409
C18 0.615 -0.753 -2.884
O19 -1.172 -0.805 -0.155
H20 1.453 -0.760 -0.404
C21 0.859 0.478 -2.064
C22 -2.375 0.407 1.802

SMILES: CC(=O)C/C=N\CS(C)(=O)=O

---

atom x y z
C1 -2.767 1.536 -0.563
H2 -3.727 1.404 -1.042
C3 -0.024 -0.778 -0.763
H4 0.918 -2.099 -2.189
C5 -0.989 0.779 0.995
C6 -0.311 2.139 0.789
H7 -0.779 -0.432 -1.456
C8 0.917 -1.707 -1.184
C9 -0.805 2.988 -0.299
H10 -2.905 -0.240 0.565
H11 1.006 -0.339 2.433
C12 0.977 -0.733 1.427
H13 -1.112 0.670 2.074
H14 -2.345 3.370 -1.681
O15 2.800 -3.527 -1.864
O16 3.704 -3.482 0.103
N17 2.868 -3.124 -0.712
H18 2.685 -2.026 1.695
C19 -0.005 -0.287 0.541
C20 1.872 -2.136 -0.278
C21 -1.971 2.706 -0.913
C22 1.923 -1.665 1.025
H23 -0.225 3.868 -0.534
O24 0.612 2.474 1.506
C25 -2.321 0.639 0.325

SMILES: O=C1C=CC=C[C@H]1c1ccc([N+](=O)[O-])cc1